Calculated enthalpies of isomers (isolated molecules, 298.15 K)

C11H10N4O5S (±4 kJ/mol):

isomer: enthalpy above the lowest of these (kJ/mol)
C[C@H]1CS[C@@H]([N+](=O)[O-])Cc2cc([N+](=O)[O-])c(OC#N)nc21: 591
C#CN(O)C(=O)c1cc(S(=O)(=O)Nc2c[nH]c(C)c2)on1: 526
O=C(C[C@H](O[C@@H](O)c1ccccc1)[N+](=O)[O-])c1nnsn1: 338
COC(=O)c1cnnc(S[C@]2(C#N)O[C@H]3OCN[C@H]3O2)c1: 199
NC(=O)c1n[nH]nc1S(=O)(=O)COC(=O)c1ccccc1: 41
O=C(Nc1ccc(O)nn1)C(=O)Oc1cc(CCO)sn1: 33
CS(=O)(=O)c1cccc(NC(=O)c2noc(C(N)=O)n2)c1: 23
COC(=O)[C@H](C(=O)c1ncnc2cnccc12)S(N)(=O)=O: 0

C11H20O3S (±1 kJ/mol):

CCC[C@]1(OC)CC[C@@H](C(=O)O)CSC1: 2
CCC[C@]1(OC)CC[C@H](C(=O)O)CSC1: 0

C9H16O (±0.8 kJ/mol):

CC[C@H]1CCCC[C@H]1C=O: 5
CC[C@H]1CCCC[C@@H]1C=O: 0

C14H18F3N (±1.2 kJ/mol):

CC(C)/C=C\N(C)Cc1ccc(C(F)(F)F)cc1: 14
CC(C)/C=C/N(C)Cc1ccc(C(F)(F)F)cc1: 0

C13H18ClF6NO2 (±1.4 kJ/mol):

CC(C)[C@]12C[C@H](OC(F)(F)F)[C@@H](OC(F)(F)F)CN[C@@H]1C[C@@H]2Cl: 41
CC(C)[C@]12C[C@H](OC(F)(F)F)[C@@H](OC(F)(F)F)CN[C@@H]1C[C@H]2Cl: 32
CC(C)[C@]12C[C@H](OC(F)(F)F)[C@@H](OC(F)(F)F)CN[C@H]1C[C@@H]2Cl: 6
CC(C)[C@]12C[C@H](OC(F)(F)F)[C@H](OC(F)(F)F)CN[C@H]1C[C@H]2Cl: 0

C11H14N2O (±3 kJ/mol):

N=C(Cc1ccncc1)OCC1CC1: 56
C=CCCOC(=N)Cc1ccncc1: 31
C=C(C)COC(=N)Cc1ccncc1: 20
C=CCC(=N)OCc1ccc(N)cc1: 6
C=CCCN(C=O)Cc1ccncc1: 0

C18H21ClN2O2 (±4 kJ/mol):

Cc1c(Cl)[nH]c(C(C)(C)C)c1/C=N/OCC(=O)c1ccccc1: 72
Cl[C@H]1COCN(COCc2ccccc2)[C@@H]1Cc1cccnc1: 0

C5H5ClO2 (±0.8 kJ/mol):

O=C/C=C\[C@H](Cl)C=O: 8
O=C/C=C/[C@H](Cl)C=O: 0